**Vibrations (computed, gas phase, harmonic)**

O=P(O)(O)O[P@](=O)(O)OCS, CH6O7P2S:

Harmonic vibrations (cm^-1): 37, 43, 78, 120, 147, 215, 234, 254, 274, 300, 308, 349, 398, 414, 440, 476, 498, 530, 561, 603, 613, 730, 777, 809, 852, 927, 947, 988, 1002, 1067, 1073, 1077, 1163, 1173, 1296, 1307, 1315, 1375, 1484, 2708, 3105, 3185, 3581, 3597, 3855
Zero-point energy: 66.2 kcal/mol
Entropy at 298.15 K (vibrations below 60 cm^-1 counted as 60): 464.7 J/(mol K)
Rotational constants (GHz): 1.283, 0.523, 0.439

COCN(C)c1cc(S)cc(C)c1Cl, C10H14ClNOS:

Harmonic vibrations (cm^-1): 28, 55, 70, 96, 101, 138, 151, 166, 189, 207, 215, 250, 268, 282, 296, 327, 335, 364, 413, 497, 517, 541, 557, 591, 619, 646, 738, 850, 862, 873, 919, 934, 944, 1011, 1054, 1056, 1061, 1074, 1136, 1150, 1166, 1183, 1198, 1230, 1251, 1280, 1300, 1329, 1397, 1421, 1422, 1446, 1461, 1470, 1480, 1488, 1493, 1498, 1502, 1513, 1517, 1531, 1617, 1618, 2718, 3005, 3009, 3045, 3069, 3076, 3090, 3112, 3132, 3134, 3136, 3139, 3183, 3200
Zero-point energy: 140.7 kcal/mol
Entropy at 298.15 K (vibrations below 60 cm^-1 counted as 60): 526.0 J/(mol K)
Rotational constants (GHz): 0.614, 0.445, 0.304

COC/N=C/S(C)(=O)=O, C4H9NO3S:

Harmonic vibrations (cm^-1): 40, 81, 126, 143, 170, 193, 222, 243, 315, 342, 406, 423, 455, 523, 626, 732, 899, 916, 960, 976, 978, 1003, 1085, 1162, 1174, 1189, 1233, 1301, 1334, 1355, 1374, 1402, 1452, 1459, 1477, 1497, 1506, 1519, 1702, 3018, 3037, 3071, 3083, 3094, 3110, 3155, 3176, 3195
Zero-point energy: 88.5 kcal/mol
Entropy at 298.15 K (vibrations below 60 cm^-1 counted as 60): 421.6 J/(mol K)
Rotational constants (GHz): 2.912, 0.725, 0.682

COC/N=C\S(C)(=O)=O, C4H9NO3S:

Harmonic vibrations (cm^-1): 36, 64, 128, 139, 183, 194, 207, 251, 320, 342, 412, 438, 505, 531, 634, 731, 770, 865, 943, 971, 975, 980, 1075, 1175, 1182, 1186, 1236, 1326, 1327, 1352, 1385, 1417, 1456, 1460, 1467, 1480, 1498, 1522, 1694, 3013, 3025, 3057, 3090, 3114, 3123, 3155, 3163, 3173
Zero-point energy: 88.3 kcal/mol
Entropy at 298.15 K (vibrations below 60 cm^-1 counted as 60): 422.3 J/(mol K)
Rotational constants (GHz): 3.510, 0.689, 0.672

CC/C=C\N(C)CC1CCC1, C10H19N:

Harmonic vibrations (cm^-1): 29, 45, 66, 79, 112, 164, 201, 217, 262, 298, 317, 326, 384, 429, 462, 550, 631, 692, 747, 766, 795, 810, 819, 894, 902, 916, 939, 961, 970, 984, 1027, 1068, 1082, 1096, 1115, 1132, 1148, 1153, 1203, 1221, 1258, 1260, 1263, 1275, 1279, 1291, 1303, 1320, 1347, 1361, 1402, 1409, 1430, 1452, 1467, 1481, 1489, 1492, 1494, 1501, 1505, 1516, 1518, 1533, 1703, 2987, 3016, 3030, 3041, 3044, 3049, 3056, 3067, 3070, 3078, 3102, 3108, 3112, 3119, 3123, 3129, 3132, 3144, 3164
Zero-point energy: 172.9 kcal/mol
Entropy at 298.15 K (vibrations below 60 cm^-1 counted as 60): 465.6 J/(mol K)
Rotational constants (GHz): 2.431, 0.495, 0.458